Bonds broken and formed (computed, isolated molecules, 298.15 K, bond dissociation enthalpies in kJ/mol, ±3 kJ/mol)

CC(C)c1ccc2cc(C3CC3)oc2c1 + C → CC + CCc1ccc2cc(C3CC3)oc2c1: ΔH 15.9 kJ/mol
  broken: C-C in CC(C)c1ccc2cc(C3CC3)oc2c1 319.1, C-H in C 438.0
  formed: C-C in CC 376.5, C-H in CCc1ccc2cc(C3CC3)oc2c1 364.7